Electron affinities of radicals, computed (isolated molecules, 298.15 K, machine-learned potential, ±0.02 eV):

radical: anion, electron affinity (eV)
[CH2]S(=O)C(N)(O)CC1CCC1: [CH2-]S(=O)C(N)(O)CC1CCC1, 2.125